Computed heats of reaction (gas phase, 298.15 K, ±2 to 5 kJ/mol)

reaction: heat of reaction (kJ/mol), ΔG (kJ/mol)
- C#CNc1c[nH]nc1C(B(O)O)c1nnsn1 + O[N+](=O)[O-] ⇌ C#CNc1c(C(B(O)O)c2nnsn2)n[nH]c1[N+](=O)[O-] + O: -102.5, -96.0
- C#CNc1ccc(C#CC=C)cc1OC1CSCCCC(N)C1 + Br ⇌ C#CNc1ccc(C#CC(C)Br)cc1OC1CSCCCC(N)C1: -55.1, -10.0
- C#CNc1cccc(C(N)=O)c1C=C + O ⇌ C#CNc1cccc(C(N)=O)c1CCO: -45.5, 5.0
- C#CNc1cccnc1 + [H][H] ⇌ C=CNc1cccnc1: -193.0, -156.1
- C#CNc1cnn(C(F)(F)F)n1 + O[N+](=O)[O-] ⇌ C#CNc1nn(C(F)(F)F)nc1[N+](=O)[O-] + O: -94.6, -86.1
- C#CNc1n[nH]c(F)n1 + [H][H] ⇌ C=CNc1n[nH]c(F)n1: -208.7, -170.9
- C#CNc1noc(Cl)n1 + [H][H] ⇌ C=CNc1noc(Cl)n1: -212.0, -174.5